Electron affinities of radicals, calculated (isolated molecules, 298.15 K, from a machine-learned potential, ±1.8 kJ/mol)

radical: anion | electron affinity (kJ/mol)
- CC=NCC[NH]: CC=NCC[NH-] | 89
- CC=NC[NH]: CC=NC[NH-] | 90
- CC=N[CH]C(=O)OC: CC=N[CH-]C(=O)OC | 161
- [CH2]C(=O)NCN=CC: [CH2-]C(=O)NCN=CC | 163
- CCC=N[CH]C#N: CCC=N[CH-]C#N | 168
- CC=N[CH]C(C)=O: CC=N[CH-]C(C)=O | 169
- [CH2]C(=O)CN=CC: [CH2-]C(=O)CN=CC | 189
- CC=N[CH]S(C)(=O)=O: CC=N[CH-]S(C)(=O)=O | 204
- CC=NC[O]: CC=NC[O-] | 214
- [CH2]S(=O)(=O)CN=CC: [CH2-]S(=O)(=O)CN=CC | 218
- CC=NC[N]C(C)=O: CC=NC[N-]C(C)=O | 267